## Tautomeric equilibria (computed, isolated molecules, 298.15 K, machine-learned potential, ±0.4 kcal/mol)

tautomer A,tautomer B,ΔH (A to B) (kcal/mol),ΔG (A to B) (kcal/mol)
COCC#CC=CO,COCC#CCC=O,-0.8,-1.6
C=C(O)CC#CCSC,CSCC#CCC(C)=O,-11.4,-12.0
CSCC#CC=C(C)O,CSCC#CCC(C)=O,-2.4,-3.0
CSCC#CC=[N+]([O-])O,CSCC#CC[N+](=O)[O-],-7.2,-7.3
N#CCC#CC=C(O)O,N#CCC#CCC(=O)O,-15.8,-16.1